Bonds broken and formed (calculated, gas phase, 298.15 K, bond dissociation enthalpies in kJ/mol, machine-learned potential, ±2 kJ/mol)

COCOCOCc1ccncc1 + chlorine, ClCl → COCOCOCc1ccnc(Cl)c1 + hydrogen chloride, Cl; broken C-H in COCOCOCc1ccncc1 449.3, Cl-Cl in chlorine, ClCl 242.0; formed C-Cl in COCOCOCc1ccnc(Cl)c1 390.1, H-Cl in hydrogen chloride, Cl 431.1; ΔH 691.3 - 821.2 = -129.9 kJ/mol

COCOCS + methane, C → CCOCOCS + hydrogen, [H][H]; broken C-H in COCOCS 406.6, C-H in methane, C 438.0; formed C-C in CCOCOCS 369.3, H-H in hydrogen, [H][H] 435.4; ΔH 844.6 - 804.7 = 39.9 kJ/mol

COCOCc1ccc(C#N)cc1 + methane, C → CCOC + N#Cc1ccc(CO)cc1; broken C-O in COCOCc1ccc(C#N)cc1 372.5, C-H in methane, C 438.0; formed C-C in CCOC 364.9, O-H in N#Cc1ccc(CO)cc1 439.0; ΔH 810.5 - 803.9 = 6.6 kJ/mol